Electron affinities of radicals, calculated (gas phase, 298.15 K, from a machine-learned potential, ±0.6 kcal/mol)

{"radical": "[CH2]C(=O)c1cccc2cc(C(C)C)[nH]c12", "anion": "[CH2-]C(=O)c1cccc2cc(C(C)C)[nH]c12", "electron_affinity_kcal_per_mol": 52.0}
{"radical": "[CH2]C(=O)c1cccc2cc(C(C)(C)C)[nH]c12", "anion": "[CH2-]C(=O)c1cccc2cc(C(C)(C)C)[nH]c12", "electron_affinity_kcal_per_mol": 52.5}
{"radical": "[CH2]C(=O)c1cccc2cc(-c3ccccc3)[nH]c12", "anion": "[CH2-]C(=O)c1cccc2cc(-c3ccccc3)[nH]c12", "electron_affinity_kcal_per_mol": 55.2}
{"radical": "[CH2]C(=O)c1cccc2cc(Br)[nH]c12", "anion": "[CH2-]C(=O)c1cccc2cc(Br)[nH]c12", "electron_affinity_kcal_per_mol": 56.9}
{"radical": "CC(=O)c1cccc2c1[N]C(C(C)C)=C2", "anion": "CC(=O)c1cccc2cc(C(C)C)[n-]c12", "electron_affinity_kcal_per_mol": 65.6}
{"radical": "CC(=O)c1cccc2c1[N]C(C(C)(C)C)=C2", "anion": "CC(=O)c1cccc2cc(C(C)(C)C)[n-]c12", "electron_affinity_kcal_per_mol": 66.0}
{"radical": "CC(=O)c1cccc2c1[N]C(c1ccccc1)=C2", "anion": "CC(=O)c1cccc2cc(-c3ccccc3)[n-]c12", "electron_affinity_kcal_per_mol": 69.4}
{"radical": "CC(=O)c1cccc2c1[N]C(Br)=C2", "anion": "CC(=O)c1cccc2cc(Br)[n-]c12", "electron_affinity_kcal_per_mol": 73.4}